# Proton affinities, calculated (gas phase, 298.15 K, from a machine-learned potential, ±3 kJ/mol)

## COC(=O)CC=Cc1cccc(N)c1

ion formed,atom,proton affinity (kJ/mol)
COC(=O)CC=Cc1cccc([NH3+])c1,N,913.7
COC(=[OH+])CC=Cc1cccc(N)c1,O,876.3

## COC(=O)CC=Cc1cccc(S(C)(=O)=O)c1

ion formed,atom,proton affinity (kJ/mol)
COC(=[OH+])CC=Cc1cccc(S(C)(=O)=O)c1,O,894.3
COC(=O)CC=Cc1cccc(S(C)(=O)=[OH+])c1,O,893.4
C[OH+]C(=O)CC=Cc1cccc(S(C)(=O)=O)c1,O,839.4